Conformers (computed, gas phase, atoms numbered as in the SMILES, hydrogens last, from a machine-learned potential, ±0.1 kcal/mol)

CC(C)CSC(=O)Cc1ccco1:

| conformer | shape | ΔE (kcal/mol) |
| --- | --- | --- |
| 1 | C1-C2-C4-S5 174°; C2-C4-S5-C6 98°; C4-S5-C6-O7 5°; S5-C6-C8-C9 95°; C6-C8-C9-C10 90° | 0.00 |
| 2 | C1-C2-C4-S5 66°; C2-C4-S5-C6 81°; C4-S5-C6-O7 1°; S5-C6-C8-C9 -122°; C6-C8-C9-C10 -104° | 0.10 |
| 3 | C1-C2-C4-S5 -171°; C2-C4-S5-C6 82°; C4-S5-C6-O7 0°; S5-C6-C8-C9 -107°; C6-C8-C9-C10 -92° | 0.14 |
| 4 | C1-C2-C4-S5 64°; C2-C4-S5-C6 -98°; C4-S5-C6-O7 -5°; S5-C6-C8-C9 -89°; C6-C8-C9-C10 -58° | 0.15 |
| 5 | C1-C2-C4-S5 62°; C2-C4-S5-C6 101°; C4-S5-C6-O7 -2°; S5-C6-C8-C9 -91°; C6-C8-C9-C10 -82° | 0.58 |

CCC(=O)SCC(=O)OC:

| conformer | shape | ΔE (kcal/mol) |
| --- | --- | --- |
| 1 | C1-C2-C3-O4 74°; C2-C3-S5-C6 174°; C3-S5-C6-C7 -65°; S5-C6-C7-O8 -20°; C6-C7-O9-C10 -180° | 0.00 |
| 2 | C1-C2-C3-O4 8°; C2-C3-S5-C6 -179°; C3-S5-C6-C7 61°; S5-C6-C7-O8 -160°; C6-C7-O9-C10 -180° | 0.79 |
| 3 | C1-C2-C3-O4 1°; C2-C3-S5-C6 -180°; C3-S5-C6-C7 180°; S5-C6-C7-O8 0°; C6-C7-O9-C10 180° | 1.39 |
| 4 | C1-C2-C3-O4 -49°; C2-C3-S5-C6 178°; C3-S5-C6-C7 169°; S5-C6-C7-O8 -2°; C6-C7-O9-C10 179° | 1.42 |